Bond lengths and angles of O/C=C\CO, calculated (isolated molecules, atoms numbered as in the SMILES, hydrogens last):

bond: length (Å)
O1-C2: 1.353
C2=C3: 1.338
C3-C4: 1.499
C4-O5: 1.435
O1-H6: 0.969
C2-H7: 1.080
C3-H8: 1.080
C4-H9: 1.091
C4-H10: 1.090
O5-H11: 0.961

angle: value (degrees)
O1-C2-C3: 125.8
C2-C3-C4: 123.3
C3-C4-O5: 112.7